## Proton affinities (computed, gas phase, 298.15 K, from a machine-learned potential, ±0.02 eV)

### NCC(O)CCO

| ion formed | atom | proton affinity (eV) |
| --- | --- | --- |
| [NH3+]CC(O)CCO | N | 9.992 |

### NC(=O)c1ccnc(F)c1

| ion formed | atom | proton affinity (eV) |
| --- | --- | --- |
| NC(=O)c1cc[nH+]c(F)c1 | N | 9.073 |
| NC(=[OH+])c1ccnc(F)c1 | O | 8.723 |

### CSc1ccc(C2CC2)nc1

| ion formed | atom | proton affinity (eV) |
| --- | --- | --- |
| CSc1ccc(C2CC2)[nH+]c1 | N | 9.911 |
| C[SH+]c1ccc(C2CC2)nc1 | S | 8.682 |

### CC(C)c1cccc(C=CCC#N)c1

| ion formed | atom | proton affinity (eV) |
| --- | --- | --- |
| CC(C)c1cccc(C=CCC#[NH+])c1 | N | 8.357 |

### O=C(O)CC=CC(=O)CS

| ion formed | atom | proton affinity (eV) |
| --- | --- | --- |
| O=C(O)CC=CC(=[OH+])CS | O | 8.982 |